Geometry of CSCC(=O)N(C)CNC(C)=O, C7H14N2O2S, computed (isolated molecules, Å, at the energy minimum):

Rotational constants (GHz): 1.130, 0.540, 0.433

26
CSCC(=O)N(C)CNC(C)=O C7H14N2O2S
H -1.451 2.755 0.679
N 0.262 -0.328 -1.427
H 2.631 0.130 -3.570
S -0.056 -2.189 1.403
H 0.769 -0.981 -0.853
O 0.367 1.301 -2.999
C 2.386 0.116 -2.512
C 0.919 0.428 -2.352
C 0.917 -1.470 2.739
H 1.064 -0.404 2.588
H 2.958 0.905 -2.025
C -1.569 -1.207 1.580
H -1.563 0.443 -1.918
H -1.622 -1.014 -0.919
H 1.877 -1.981 2.732
H 0.166 2.321 0.123
H -1.141 2.478 -1.059
O -1.166 0.995 2.348
H -2.291 -1.629 0.884
N -1.263 0.763 0.101
C -1.317 0.273 1.373
H 0.424 -1.637 3.693
C -0.901 2.167 -0.047
C -1.112 -0.070 -1.073
H 2.665 -0.842 -2.080
H -1.947 -1.322 2.593